Bond dissociation enthalpies, computed (gas phase, 298.15 K, some bonds left out, ±0.5 kcal/mol)

CC(C)(C)CC(=O)CS(C)(=O)=O:

bond,radicals formed,bond dissociation enthalpy (kcal/mol)
C-H,[CH2]S(=O)(=O)CC(=O)CC(C)(C)C + [H] (hydrogen atom),104.6
C-H,[CH2]C(C)(C)CC(=O)CS(C)(=O)=O + [H] (hydrogen atom),102.3
C-H,CC(C)(C)CC(=O)[CH]S(C)(=O)=O + [H] (hydrogen atom),98.7
C-H,CC(C)(C)[CH]C(=O)CS(C)(=O)=O + [H] (hydrogen atom),91.9
C-C,[CH2]C(C)(C)C + CS(=O)(=O)C[C]=O,87.7
C-C,[CH3] (methyl radical) + C[C](C)CC(=O)CS(C)(=O)=O,86.3
C-C,CC(C)(C)C[C]=O + [CH2]S(C)(=O)=O,85.3
C-C,C[C](C)C (tert-butyl radical) + [CH2]C(=O)CS(C)(=O)=O,80.9
C-S,CC(C)(C)CC(=O)C[S](=O)=O + [CH3] (methyl radical),74.2
C-S,[CH2]C(=O)CC(C)(C)C + C[S](=O)=O,65.8

CC(C)(C)CC(=O)C[N+](=O)[O-]:

bond,radicals formed,bond dissociation enthalpy (kcal/mol)
C-H,CC(C)(C)CC(=O)[CH][N+](=O)[O-] + [H] (hydrogen atom),96.5
C-H,CC(C)(C)[CH]C(=O)C[N+](=O)[O-] + [H] (hydrogen atom),91.7
C-C,[CH3] (methyl radical) + C[C](C)CC(=O)C[N+](=O)[O-],86.3
C-C,[CH2]C(C)(C)C + O=[C]C[N+](=O)[O-],86.1
C-C,C[C](C)C (tert-butyl radical) + [CH2]C(=O)C[N+](=O)[O-],80.4
C-C,CC(C)(C)C[C]=O + [CH2][N+](=O)[O-],79.5
C-N,[CH2]C(=O)CC(C)(C)C + O=[N+][O-],51.8